## Torsional energies (computed, gas phase, the rest relaxed at each angle, atoms numbered as in the SMILES, hydrogens last, ±0.4 kJ/mol)

### C=CC[C@@H]1CCN=N1

C2-C3-C4-C5 angle (degrees),relative energy (kJ/mol)
0,17
60,5
120,22
180,1
240,13
300,0

### C1=C[C@@H](c2ccco2)C1

C2-C3-C4-C5 angle (degrees),relative energy (kJ/mol)
0,0
60,5
120,4
180,7
240,1
300,10